## Acidities, computed (gas phase, 298.15 K, ±0.6 kcal/mol)

### COC(=O)c1nc2ccc(C=O)cc2[nH]1

ion formed,atom,deprotonation enthalpy (kcal/mol)
COC(=O)c1nc2ccc(C=O)cc2[n-]1,N,327.7

### CC(C)C1CCN(S(C)(=O)=O)CC1

ion formed,atom,deprotonation enthalpy (kcal/mol)
[CH2-]S(=O)(=O)N1CCC(C(C)C)CC1,C,366.6

### Cc1nc(Sc2cnnc(S(C)(=O)=O)n2)c(O)s1

ion formed,atom,deprotonation enthalpy (kcal/mol)
Cc1nc(Sc2cnnc(S(C)(=O)=O)n2)c([O-])s1,O,314.2
[CH2-]S(=O)(=O)c1nncc(Sc2nc(C)sc2O)n1,C,347.5